Acidities, computed (gas phase, 298.15 K, ±0.5 kcal/mol):

**CC(=O)Nc1cccnc1CO**

ion formed,atom,deprotonation enthalpy (kcal/mol)
CC(=O)[N-]c1cccnc1CO,N,338.7
[CH2-]C(=O)Nc1cccnc1CO,C,360.2

**C=CCCC(N)c1ccco1**

ion formed,atom,deprotonation enthalpy (kcal/mol)
C=CCCC([NH-])c1ccco1,N,385.2